Enthalpies of isomers, calculated (isolated molecules, 298.15 K):

C16H16F2N4 (±0.3 kcal/mol):

{"isomer": "N#C/C=C/c1c(F)nc(CCC[C@@H]2CC[C@H]2F)c2[nH]cnc12", "relative_enthalpy_kcal_per_mol": 0.0}
{"isomer": "N#C/C=C/c1c(F)nc(CCC[C@@H]2CC[C@@H]2F)c2[nH]cnc12", "relative_enthalpy_kcal_per_mol": 3.4}
{"isomer": "N#C/C=C\\c1c(F)nc(CCC[C@@H]2CC[C@H]2F)c2[nH]cnc12", "relative_enthalpy_kcal_per_mol": 4.8}
{"isomer": "N#C/C=C\\c1c(F)nc(CCC[C@@H]2CC[C@@H]2F)c2[nH]cnc12", "relative_enthalpy_kcal_per_mol": 8.3}

C9H17NO4 (±0.2 kcal/mol):

{"isomer": "COC(=O)[C@@H](O)[C@H]1CC[C@](N)(OC)C1", "relative_enthalpy_kcal_per_mol": 0.0}
{"isomer": "COC(=O)[C@@H](O)[C@@H]1CC[C@@](N)(OC)C1", "relative_enthalpy_kcal_per_mol": 0.1}
{"isomer": "COC(=O)[C@@H](O)[C@H]1CC[C@@](N)(OC)C1", "relative_enthalpy_kcal_per_mol": 0.5}
{"isomer": "COC(=O)[C@@H](O)[C@@H]1CC[C@](N)(OC)C1", "relative_enthalpy_kcal_per_mol": 0.5}

C12H25ClN2O3 (±0.3 kcal/mol):

{"isomer": "CO[C@@H]1C[C@H](O)[C@@H](NN)[C@](Cl)(COC(C)(C)C)C1", "relative_enthalpy_kcal_per_mol": 0.0}
{"isomer": "CO[C@@H]1C[C@H](O)[C@@H](NN)[C@@](Cl)(COC(C)(C)C)C1", "relative_enthalpy_kcal_per_mol": 2.0}
{"isomer": "CO[C@@H]1C[C@@H](O)[C@H](NN)[C@@](Cl)(COC(C)(C)C)C1", "relative_enthalpy_kcal_per_mol": 4.2}

C7H16BrNO (±0.5 kcal/mol):

{"isomer": "CN(C)CC[C@@H](Br)CCO", "relative_enthalpy_kcal_per_mol": 0.0}
{"isomer": "COC[C@@H](Br)CCN(C)C", "relative_enthalpy_kcal_per_mol": 11.1}

C3H3BrN2O3 (±0.19 kcal/mol):

{"isomer": "O=C1N[C@@H](Br)[C@@H]1[N+](=O)[O-]", "relative_enthalpy_kcal_per_mol": 0.0}
{"isomer": "O=C1N[C@@H](Br)[C@H]1[N+](=O)[O-]", "relative_enthalpy_kcal_per_mol": 2.5}

C10H9F3O2 (±0.2 kcal/mol):

{"isomer": "O[C@@H](/C=C\\Oc1ccccc1)C(F)(F)F", "relative_enthalpy_kcal_per_mol": 0.0}
{"isomer": "O[C@@H](/C=C/Oc1ccccc1)C(F)(F)F", "relative_enthalpy_kcal_per_mol": 0.5}

C13H13ClO2S (±0.3 kcal/mol):

{"isomer": "C=C[C@@H](OC(C)=O)S/C=C/c1ccc(Cl)cc1", "relative_enthalpy_kcal_per_mol": 0.0}
{"isomer": "C=C[C@@H](OC(C)=O)S/C=C\\c1ccc(Cl)cc1", "relative_enthalpy_kcal_per_mol": 0.7}

C11H16N2O2S2 (±0.7 kcal/mol):

{"isomer": "Nc1ccc(NC(=O)[C@@H]2C[C@H](CO)C[C@H]2S)s1", "relative_enthalpy_kcal_per_mol": 0.0}
{"isomer": "COC(=O)[C@@H](CCCc1nncs1)C1CSC1", "relative_enthalpy_kcal_per_mol": 27.3}